## Computed geometry (isolated molecules, Å, at the energy minimum)

### CS[C@@H]1[C@@H]2C[C@@H]([Si](C)(C)C)CCC[C@@H]2OCNC[C@H]1NC(C)=O, C17H34N2O2SSi

57
CS[C@@H]1[C@@H]2C[C@@H]([Si](C)(C)C)CCC[C@@H]2OCNC[C@H]1NC(C)=O
N -0.924 0.563 -3.527
H -1.320 1.232 2.819
H 0.749 0.210 3.069
C -0.498 0.177 0.337
H 4.769 -1.932 2.902
H -0.101 -0.916 -2.398
O -2.690 -0.899 0.692
H 0.918 -2.572 1.878
C -0.898 -0.181 -2.262
C 0.428 -0.836 3.006
H -0.641 -1.950 0.354
H 0.902 -1.338 3.854
H -2.839 0.348 2.894
C -0.500 0.751 -1.097
H 4.553 -1.827 -0.082
H -2.426 -1.416 -3.056
C 1.121 2.945 -0.610
H 3.149 -2.888 -0.199
C 0.971 -1.486 1.723
H -1.311 -0.833 4.262
C -1.091 -0.872 3.194
H 0.303 3.569 -0.963
H -2.231 2.744 -5.487
C -2.189 -0.992 -2.077
H 2.822 1.196 0.809
H 3.461 -3.111 2.976
H -4.421 0.105 0.143
H -4.256 -1.615 -0.278
C 3.462 -1.852 -0.056
O -2.471 2.127 -2.961
H 3.098 -1.265 -0.901
C -1.889 0.230 1.010
H -1.501 -1.815 2.824
N -3.320 -0.261 -1.543
H 0.111 0.886 0.909
H -1.969 -1.820 -1.404
H -1.164 1.616 -1.126
H -2.396 1.137 0.657
H -0.154 0.406 -4.151
H 4.331 0.793 1.625
Si 2.828 -1.163 1.565
C -1.811 0.298 2.529
H -3.247 0.734 -1.695
H -0.725 1.829 -5.717
C 3.248 0.659 1.657
H 0.805 -1.352 -0.425
C -1.303 2.430 -5.018
C 0.153 -1.207 0.440
H -0.733 3.323 -4.765
H 2.887 1.117 2.579
S 1.160 1.391 -1.518
C 3.686 -2.043 2.979
H 2.066 3.448 -0.799
C -3.738 -0.657 -0.241
H 1.026 2.778 0.462
C -1.629 1.700 -3.740
H 3.382 -1.641 3.946

Rotational constants (GHz): 0.326, 0.165, 0.131

### CS[C@@H]1[C@@H]2C[C@@H]([Si](C)(C)C)CCC[C@H]2OCNC[C@@H]1NC(C)=O, C17H34N2O2SSi

57
CS[C@@H]1[C@@H]2C[C@@H]([Si](C)(C)C)CCC[C@H]2OCNC[C@@H]1NC(C)=O
C -0.425 -0.954 0.041
H 1.173 -2.883 0.910
H -0.414 -3.486 -0.828
H 1.439 -0.492 -0.929
C 1.773 -2.250 0.248
C -1.297 0.006 -0.791
C -1.233 0.700 -4.161
C 1.079 0.332 1.823
H -0.692 3.565 3.453
H -1.304 -2.906 -3.534
H -1.089 0.204 1.699
H 2.742 2.981 2.685
H 1.832 -1.316 2.979
H -1.545 3.695 -1.266
H -0.121 -0.747 -3.231
H -2.583 2.594 -0.345
H -0.021 1.376 5.547
H 2.318 -2.916 -0.423
H 0.461 1.796 -4.797
S -0.476 1.618 -0.974
H -0.741 0.121 4.543
H -1.517 2.335 2.500
H 2.143 3.309 4.309
H -2.173 0.202 -0.163
O -2.246 1.384 -4.178
H -0.523 1.158 -6.112
C -1.918 2.675 -1.204
Si 0.758 1.583 3.201
H 0.931 -0.033 5.085
C 0.179 0.676 4.734
H 1.398 0.930 0.962
N -1.031 -0.316 -3.282
O 0.619 -2.031 -1.889
C -0.220 -0.422 1.479
C 2.208 -0.633 2.210
C -0.551 2.811 2.676
H -3.259 -2.049 -2.725
H -1.028 -1.858 0.158
C -0.106 0.930 -5.136
H 0.319 -3.987 -2.358
H -2.436 2.431 -2.128
H -0.261 3.319 1.756
C 2.334 2.516 3.584
H 3.536 -2.137 1.462
H 3.103 1.866 4.003
C -0.227 -3.188 -1.859
H -0.289 -1.267 2.170
H 3.320 -0.779 0.378
H 0.567 0.077 -5.208
H -2.713 -2.225 -1.073
C 0.874 -1.381 -0.636
C -1.883 -0.514 -2.136
C -2.381 -1.981 -2.084
H -2.756 0.107 -2.332
N -1.468 -3.018 -2.543
C 2.788 -1.450 1.060
H 3.032 -0.081 2.671

Rotational constants (GHz): 0.342, 0.154, 0.126